# Conformers (computed, isolated molecules, atoms numbered as in the SMILES, hydrogens last, ±0.004 eV)

## C=C(C)CC(=O)/N=C\CCO

{"conformer": "1", "shape": "C1-C2-C4-C5 -102°; C2-C4-C5-O6 -88°; C4-C5-N7-C8 -115°; N7-C8-C9-C10 -104°; C8-C9-C10-O11 53°; hydrogen bond O11-H···O6 1.97 Å", "delta_e_ev": 0.000}
{"conformer": "2", "shape": "C1-C2-C4-C5 -105°; C2-C4-C5-O6 -91°; C4-C5-N7-C8 -111°; N7-C8-C9-C10 -98°; C8-C9-C10-O11 81°; hydrogen bond O11-H···O6 1.93 Å", "delta_e_ev": 0.010}
{"conformer": "3", "shape": "C1-C2-C4-C5 -115°; C2-C4-C5-O6 -133°; C4-C5-N7-C8 -130°; N7-C8-C9-C10 -105°; C8-C9-C10-O11 54°; hydrogen bond O11-H···O6 1.95 Å", "delta_e_ev": 0.043}
{"conformer": "4", "shape": "C1-C2-C4-C5 -105°; C2-C4-C5-O6 -91°; C4-C5-N7-C8 -108°; N7-C8-C9-C10 128°; C8-C9-C10-O11 63°", "delta_e_ev": 0.108}

## C=C(C)CC(=O)/N=C\Cc1ccccc1

{"conformer": "1", "shape": "C1-C2-C4-C5 -104°; C2-C4-C5-O6 -89°; C4-C5-N7-C8 -108°; N7-C8-C9-C10 -115°; C8-C9-C10-C11 -108°", "delta_e_ev": 0.000}
{"conformer": "2", "shape": "C1-C2-C4-C5 -112°; C2-C4-C5-O6 3°; C4-C5-N7-C8 -109°; N7-C8-C9-C10 -114°; C8-C9-C10-C11 -109°", "delta_e_ev": 0.039}
{"conformer": "3", "shape": "C1-C2-C4-C5 -108°; C2-C4-C5-O6 -99°; C4-C5-N7-C8 -118°; N7-C8-C9-C10 139°; C8-C9-C10-C11 106°", "delta_e_ev": 0.046}
{"conformer": "4", "shape": "C1-C2-C4-C5 -108°; C2-C4-C5-O6 -81°; C4-C5-N7-C8 117°; N7-C8-C9-C10 115°; C8-C9-C10-C11 -69°", "delta_e_ev": 0.069}
{"conformer": "5", "shape": "C1-C2-C4-C5 -110°; C2-C4-C5-O6 -15°; C4-C5-N7-C8 -109°; N7-C8-C9-C10 116°; C8-C9-C10-C11 -93°", "delta_e_ev": 0.078}